Computed proton affinities (gas phase, 298.15 K, from a machine-learned potential, ±1.9 kJ/mol)

**N#CNNc1cnno1**

ion formed: atom | proton affinity (kJ/mol)
N#CNNc1c[nH+]no1: N | 808
N#CNNc1cn[nH+]o1: N | 794

**ON1CCCC1**

O[NH+]1CCCC1: N | 911
[OH2+]N1CCCC1: O | 780

**CO[SiH2]C1CC1**

C[OH+][SiH2]C1CC1: O | 818

**Fc1ccc(Cl)cn1**

Fc1ccc(Cl)c[nH+]1: N | 862

**C#CCC(=O)CCC**

C#CCC(=[OH+])CCC: O | 839

**COCC(=C=O)CF**

C[OH+]CC(=C=O)CF: O | 828
COCC(=C=[OH+])CF: O | 688

**C1OC2COC2CS1**

C1OC2COC2C[SH+]1: S | 835
C1OC2C[OH+]C2CS1: O | 831
C1[OH+]C2COC2CS1: O | 796